Isomers of C6H11NS (computed, isolated molecules, 298.15 K, ±0.008 eV)

isomer: ΔH relative to the lowest isomer listed (eV)
C1N[C@H]2CC[C@H]2CS1: 0.000
C1N[C@H]2CC[C@@H]2CS1: 0.179